**Conformers, calculated (gas phase, atoms numbered as in the SMILES, hydrogens last, ±0.1 kcal/mol)**

N=C(O)CC1CC1:

conformer: shape | ΔE (kcal/mol)
1: N1-C2-O3-H9 -1°; N1-C2-C4-C5 -7°; C2-C4-C5-C6 81° | 0.00
2: N1-C2-O3-H9 1°; N1-C2-C4-C5 -105°; C2-C4-C5-C6 -154° | 1.44
3: N1-C2-O3-H9 0°; N1-C2-C4-C5 -93°; C2-C4-C5-C6 -38° | 2.11
4: N1-C2-O3-H9 172°; N1-C2-C4-C5 -138°; C2-C4-C5-C6 -87° | 3.21

N=C(O)CC=O:

1: N1-C2-O3-H8 0°; N1-C2-C4-C5 1°; C2-C4-C5-O6 0°; hydrogen bond N1-H···O6 2.09 Å | 0.00
2: N1-C2-O3-H8 -1°; N1-C2-C4-C5 115°; C2-C4-C5-O6 -130° | 0.44
3: N1-C2-O3-H8 1°; N1-C2-C4-C5 6°; C2-C4-C5-O6 -134° | 2.97
4: N1-C2-O3-H8 1°; N1-C2-C4-C5 -117°; C2-C4-C5-O6 138° | 3.77
5: N1-C2-O3-H8 179°; N1-C2-C4-C5 -180°; C2-C4-C5-O6 0°; hydrogen bond O3-H···O6 1.79 Å | 4.42